Isomers, computed (isolated molecules, 298.15 K):

**C8H11NOS (±0.2 kcal/mol)**

isomer,relative enthalpy (kcal/mol)
C=C[C@H](CC#N)S/C=C/CO,0.0
C=C[C@H](CC#N)S/C=C\CO,0.0

**C8H15NO3 (±0.5 kcal/mol)**

isomer,relative enthalpy (kcal/mol)
CC(=O)C[C@H](CCN)OC(C)=O,0.0
CN(C)[C@H]1COC(=O)[C@@H]1CCO,16.0
COC[C@H]1COC(=O)[C@@H]1N(C)C,28.2
C=C[C@H](CO)OC(=O)CN(C)C,34.7
COO[C@H]1CCC[C@H](C(N)=O)C1,54.6
O=[N+]([O-])[C@@H]1CC[C@@H](CCO)CC1,62.2
CN(C)[C@H]1CCC[C@@H]1C(=O)OO,65.5
COC[C@@H]1CC[C@@H]([N+](=O)[O-])CC1,71.1